# Conformers (computed, isolated molecules, atoms numbered as in the SMILES, hydrogens last, machine-learned potential, ±0.4 kJ/mol)

## CC(C)(C)CS(=O)(=O)NCC(F)(F)F

conformer,shape,energy above the lowest (kJ/mol)
1,C1-C2-C5-S6 73°; C2-C5-S6-O7 -59°; C5-S6-N9-C10 101°; S6-N9-C10-C11 -118°; N9-C10-C11-F12 62°,0.00
2,C1-C2-C5-S6 -169°; C2-C5-S6-O7 -170°; C5-S6-N9-C10 96°; S6-N9-C10-C11 -118°; N9-C10-C11-F12 62°,0.46
3,C1-C2-C5-S6 -168°; C2-C5-S6-O7 -36°; C5-S6-N9-C10 67°; S6-N9-C10-C11 153°; N9-C10-C11-F12 -64°,7.47
4,C1-C2-C5-S6 61°; C2-C5-S6-O7 67°; C5-S6-N9-C10 73°; S6-N9-C10-C11 147°; N9-C10-C11-F12 -63°,7.86

## CC(C)(C)CS(=O)(=O)NCC=O

conformer,shape,energy above the lowest (kJ/mol)
1,C1-C2-C5-S6 -51°; C2-C5-S6-O7 -58°; C5-S6-N9-C10 99°; S6-N9-C10-C11 143°; N9-C10-C11-O12 -3°,0.00
2,C1-C2-C5-S6 178°; C2-C5-S6-O7 65°; C5-S6-N9-C10 71°; S6-N9-C10-C11 -101°; N9-C10-C11-O12 -2°,0.75
3,C1-C2-C5-S6 49°; C2-C5-S6-O7 -79°; C5-S6-N9-C10 -111°; S6-N9-C10-C11 80°; N9-C10-C11-O12 -1°,2.89
4,C1-C2-C5-S6 50°; C2-C5-S6-O7 36°; C5-S6-N9-C10 -107°; S6-N9-C10-C11 82°; N9-C10-C11-O12 1°,4.24

## CC(C)(C)CS(=O)(=O)NCCN

conformer,shape,energy above the lowest (kJ/mol)
1,C1-C2-C5-S6 75°; C2-C5-S6-O7 77°; C5-S6-N9-C10 99°; S6-N9-C10-C11 90°; N9-C10-C11-N12 57°,0.00
2,C1-C2-C5-S6 -168°; C2-C5-S6-O7 -37°; C5-S6-N9-C10 66°; S6-N9-C10-C11 173°; N9-C10-C11-N12 59°,1.59
3,C1-C2-C5-S6 169°; C2-C5-S6-O7 169°; C5-S6-N9-C10 127°; S6-N9-C10-C11 88°; N9-C10-C11-N12 56°,3.48
4,C1-C2-C5-S6 73°; C2-C5-S6-O7 -35°; C5-S6-N9-C10 -149°; S6-N9-C10-C11 -65°; N9-C10-C11-N12 -47°,3.92
5,C1-C2-C5-S6 166°; C2-C5-S6-O7 166°; C5-S6-N9-C10 -70°; S6-N9-C10-C11 111°; N9-C10-C11-N12 55°,5.61